Distorted molecules, computed positions (Å) and forces (kJ/mol/Å, ±0.9). Atoms in the order of the SMILES, hydrogens last

## O=CC[C@@H](CF)CCCl

Energy above the relaxed shape: 248.2 kJ/mol

Positions:
O1 0.036 -2.570 1.526
C2 -0.948 -2.288 1.066
C3 -1.147 -1.107 0.320
C4 -0.025 -0.081 0.140
C5 1.015 -0.758 -0.670
F6 0.677 -0.773 -2.055
C7 -0.237 1.265 -0.103
C8 0.801 2.305 -0.363
Cl9 1.797 2.481 1.054
H10 -1.889 -2.867 1.255
H11 -1.935 -0.472 0.874
H12 -1.568 -1.326 -0.721
H13 0.429 0.009 1.128
H14 2.036 -0.088 -0.752
H15 1.225 -1.712 -0.275
H16 -0.881 1.377 -1.180
H17 -1.080 1.727 0.463
H18 1.463 1.988 -1.224
H19 0.489 3.240 -0.729

Forces:
O1 783.6 -288.7 386.2
C2 -682.4 43.7 -164.2
C3 -315.0 516.2 -281.4
C4 245.1 -447.7 255.0
C5 345.7 355.8 -209.0
F6 -43.9 -61.3 83.3
C7 -620.0 542.4 -545.3
C8 195.1 -212.3 -139.4
Cl9 80.1 43.5 83.3
H10 16.4 -8.5 -22.5
H11 38.8 -126.7 -79.7
H12 15.0 11.9 134.8
H13 52.4 -83.6 50.3
H14 -218.9 -174.6 80.1
H15 27.0 -115.5 -12.5
H16 145.0 -47.1 191.9
H17 84.0 -49.1 54.6
H18 -39.6 -6.0 105.5
H19 -108.4 107.8 29.2

Bond to hydrogen, length, relaxed length, force on H away from its neighbour:
C2–H10 1.121 1.104 -13.2
C3–H11 1.154 1.096 -134.5
C3–H12 1.144 1.095 -130.5
C4–H13 1.091 1.092 60.5
C5–H14 1.224 1.089 -283.5
C5–H15 1.054 1.087 105.3
C7–H16 1.260 1.092 -242.4
C7–H17 1.116 1.091 -56.1
C8–H18 1.131 1.086 -101.8
C8–H19 1.051 1.085 117.9

## CC(=O)CC[C@@H]([SiH3])CC=O

Energy above the relaxed shape: 473.8 kJ/mol

Positions:
C1 0.079 -0.153 3.239
C2 0.650 -0.401 1.832
O3 0.906 -1.468 1.419
C4 0.945 0.918 0.992
C5 1.262 0.720 -0.335
C6 -0.095 0.242 -1.303
Si7 0.258 0.513 -3.160
C8 -0.819 -0.928 -1.090
C9 -1.718 -0.969 0.083
O10 -2.019 -0.052 0.647
H11 0.140 -1.148 3.952
H12 0.558 0.619 3.784
H13 -1.072 -0.022 3.202
H14 -0.094 1.347 1.286
H15 1.604 1.357 1.484
H16 1.716 -0.318 -0.547
H17 1.635 1.525 -0.850
H18 -1.007 1.335 -1.063
H19 0.928 2.001 -3.441
H20 1.360 -0.409 -3.450
H21 -0.894 0.286 -3.823
H22 -1.465 -1.259 -1.940
H23 -0.100 -1.768 -1.012
H24 -2.267 -1.873 0.439

Forces:
C1 -211.4 -344.9 107.6
C2 47.0 317.4 111.5
O3 30.7 -283.0 -103.5
C4 -860.4 -401.6 226.9
C5 -289.2 -578.2 -527.8
C6 38.3 852.3 -16.4
Si7 366.0 236.1 244.2
C8 -66.3 -475.2 -10.2
C9 62.7 -709.8 -309.5
O10 -227.5 845.5 501.2
H11 23.5 217.0 -198.5
H12 26.0 95.4 20.2
H13 185.4 29.7 -19.6
H14 159.4 39.7 -120.7
H15 558.3 410.8 432.5
H16 70.5 182.0 68.2
H17 129.4 154.2 -108.6
H18 229.9 -283.6 -68.8
H19 -106.8 -181.3 32.1
H20 0.5 -29.9 -44.2
H21 -239.1 -47.7 -167.6
H22 27.5 38.2 26.7
H23 -31.9 -1.9 14.9
H24 77.1 -81.5 -90.8

Bond to hydrogen, length, relaxed length, force on H away from its neighbour:
C1–H11 1.226 1.085 -290.5
C1–H12 1.059 1.090 91.7
C1–H13 1.159 1.092 -180.1
C4–H14 1.162 1.091 -158.4
C4–H15 0.932 1.095 816.4
C5–H16 1.153 1.092 -148.7
C5–H17 1.026 1.093 222.6
C6–H18 1.444 1.096 -371.4
Si7–H19 1.656 1.478 -211.6
Si7–H20 1.466 1.479 27.9
Si7–H21 1.348 1.478 294.7
C8–H22 1.118 1.099 -47.5
C8–H23 1.108 1.093 -18.2
C9–H24 1.116 1.104 -0.9

## COC[C@@H](C#N)C[C@H]1CO1

Energy above the relaxed shape: 243.0 kJ/mol

Positions:
C1 -0.188 1.507 -3.008
O2 -0.168 0.630 -1.948
C3 0.960 0.932 -1.047
C4 0.933 -0.200 -0.109
C5 2.040 -0.137 0.840
N6 3.078 -0.109 1.383
C7 -0.190 -0.074 0.872
C8 -0.505 -1.171 2.027
C9 -1.826 -1.766 2.287
O10 -0.917 -2.366 1.398
H11 -1.085 1.502 -3.477
H12 -0.274 2.583 -2.654
H13 0.612 1.545 -3.719
H14 1.907 0.532 -1.588
H15 1.020 1.905 -0.578
H16 0.634 -1.267 -0.401
H17 -1.194 -0.013 0.321
H18 -0.188 0.952 1.419
H19 0.353 -1.268 2.597
H20 -2.732 -1.435 1.807
H21 -2.011 -2.188 3.273

Forces:
C1 86.6 345.0 139.1
O2 143.6 59.2 133.5
C3 97.4 -355.0 -333.8
C4 -179.8 -235.8 407.0
C5 288.6 -62.6 -83.1
N6 -141.5 11.3 -12.8
C7 -555.8 228.0 278.1
C8 38.2 182.7 -415.8
C9 -3.5 76.0 35.9
O10 9.8 -162.0 18.1
H11 -267.6 -110.9 -169.7
H12 60.2 -75.7 16.2
H13 78.0 -78.1 -23.1
H14 -97.6 208.5 4.9
H15 -21.2 22.0 -23.4
H16 158.1 136.5 -90.5
H17 133.2 -17.4 36.1
H18 35.9 -137.4 -75.8
H19 105.2 -47.3 190.3
H20 0.0 51.6 -10.7
H21 32.3 -38.9 -20.7

Bond to hydrogen, length, relaxed length, force on H away from its neighbour:
C1–H11 1.012 1.085 316.3
C1–H12 1.136 1.093 -71.2
C1–H13 1.071 1.094 70.8
C3–H14 1.162 1.095 -153.6
C3–H15 1.082 1.097 8.5
C4–H16 1.146 1.092 -145.3
C7–H17 1.147 1.088 -134.9
C7–H18 1.163 1.092 -156.8
C8–H19 1.035 1.085 196.5
C9–H20 1.077 1.082 20.6
C9–H21 1.088 1.082 -9.2

## Nc1ccc([C@@H]2C[C@H]2/C=C/c2ccncc2)cc1

Energy above the relaxed shape: 66.0 kJ/mol

Positions:
N1 2.537 0.978 5.647
C2 2.287 0.714 4.297
C3 0.959 0.182 3.979
C4 0.826 -0.111 2.559
C5 1.815 0.073 1.592
C6 1.556 -0.294 0.173
C7 2.044 0.568 -0.947
C8 0.564 0.518 -0.638
C9 -0.342 -0.171 -1.561
C10 -1.593 0.231 -1.824
C11 -2.533 -0.424 -2.735
C12 -2.271 -1.626 -3.400
C13 -3.230 -2.160 -4.245
N14 -4.424 -1.602 -4.478
C15 -4.674 -0.458 -3.841
C16 -3.778 0.158 -2.975
C17 3.044 0.582 2.006
C18 3.282 0.899 3.338
H19 3.251 1.669 5.804
H20 1.711 1.183 6.184
H21 0.272 0.046 4.625
H22 -0.138 -0.501 2.261
H23 1.533 -1.358 -0.033
H24 2.563 1.480 -0.689
H25 2.378 0.090 -1.856
H26 0.157 1.385 -0.135
H27 0.056 -1.057 -2.046
H28 -1.962 1.127 -1.336
H29 -1.336 -2.151 -3.265
H30 -3.035 -3.091 -4.762
H31 -5.641 -0.008 -4.030
H32 -4.048 1.087 -2.491
H33 3.830 0.732 1.278
H34 4.247 1.290 3.637

Forces:
N1 25.3 14.5 3.4
C2 -222.6 -68.9 67.5
C3 768.9 145.9 -749.9
C4 -83.3 10.9 233.2
C5 1.7 7.0 40.1
C6 -6.2 -1.6 0.2
C7 0.6 0.6 2.9
C8 2.3 -3.1 -1.3
C9 -3.4 3.4 0.3
C10 4.0 -3.3 -0.7
C11 -2.3 1.5 0.2
C12 0.3 -1.9 -0.8
C13 -2.7 2.8 1.4
N14 2.7 -3.3 -1.2
C15 -0.5 2.3 1.1
C16 0.0 0.4 0.4
C17 1.5 0.7 2.3
C18 -37.1 -13.7 -5.4
H19 3.6 1.1 6.7
H20 5.8 0.0 -1.6
H21 -451.9 -89.9 422.1
H22 -3.3 -5.3 -23.9
H23 -0.2 1.3 0.0
H24 -0.1 0.1 -0.4
H25 0.1 -0.6 0.2
H26 -0.7 0.7 0.4
H27 0.4 -0.5 -0.5
H28 -0.8 1.3 0.9
H29 -0.2 0.9 0.0
H30 0.4 -0.8 -0.8
H31 1.3 -0.7 0.3
H32 0.2 -0.4 -0.3
H33 1.6 0.2 -1.7
H34 -5.3 -1.1 5.0

Bond to hydrogen, length, relaxed length, force on H away from its neighbour:
N1–H19 1.006 1.006 4.4
N1–H20 1.006 1.006 -5.6
C3–H21 0.953 1.083 624.9
C4–H22 1.082 1.082 11.4
C6–H23 1.084 1.084 -1.3
C7–H24 1.081 1.081 -0.1
C7–H25 1.080 1.080 0.1
C8–H26 1.082 1.082 1.0
C9–H27 1.086 1.086 0.8
C10–H28 1.085 1.085 1.8
C12–H29 1.081 1.081 -0.6
C13–H30 1.083 1.083 1.1
C15–H31 1.083 1.083 -1.5
C16–H32 1.082 1.082 -0.5
C17–H33 1.082 1.082 2.3
C18–H34 1.083 1.083 -3.7

## CC(=O)C/C=C\C=C/c1ccc(Cl)cc1

Energy above the relaxed shape: 112.0 kJ/mol

Positions:
C1 1.464 0.993 -1.923
C2 0.381 1.715 -1.170
O3 0.603 2.689 -0.487
C4 -1.025 1.159 -1.341
C5 -1.977 1.654 -0.305
C6 -2.530 0.789 0.417
C7 -2.691 -0.578 0.626
C8 -1.682 -1.461 0.728
C9 -0.236 -1.233 0.858
C10 0.318 -0.076 1.418
C11 1.693 0.075 1.534
C12 2.531 -0.940 1.089
Cl13 4.247 -0.748 1.214
C14 2.013 -2.106 0.544
C15 0.635 -2.245 0.440
H16 1.191 0.888 -2.973
H17 1.572 -0.014 -1.512
H18 2.405 1.528 -1.829
H19 -1.354 1.488 -2.335
H20 -0.985 0.071 -1.375
H21 -2.104 2.726 -0.249
H22 -3.364 1.392 1.214
H23 -3.689 -1.005 0.616
H24 -1.963 -2.509 0.721
H25 -0.328 0.718 1.761
H26 2.111 0.975 1.956
H27 2.677 -2.890 0.212
H28 0.225 -3.157 0.024

Forces:
C1 6.4 0.0 3.6
C2 -5.1 -11.5 -11.2
O3 -0.9 5.7 4.4
C4 43.5 48.7 -61.5
C5 316.7 204.7 -372.8
C6 -649.4 198.5 648.2
C7 98.6 -237.6 -72.7
C8 2.7 -58.7 13.0
C9 -6.7 3.7 -5.9
C10 0.8 -0.4 -0.6
C11 -1.4 -2.0 0.9
C12 2.8 0.8 0.3
Cl13 -1.7 0.3 0.1
C14 -5.1 -0.6 -0.9
C15 5.2 -3.4 -1.6
H16 -1.2 -0.3 -1.8
H17 -0.2 1.4 -0.2
H18 -0.3 -1.1 -0.4
H19 6.7 -2.2 -5.5
H20 -1.3 0.4 1.4
H21 -14.9 -19.3 27.6
H22 201.8 -157.3 -186.3
H23 -1.9 29.9 1.2
H24 2.9 -2.1 18.4
H25 1.0 0.1 1.5
H26 0.7 1.5 -0.1
H27 0.2 0.2 0.1
H28 0.3 0.6 0.5

Bond to hydrogen, length, relaxed length, force on H away from its neighbour:
C1–H16 1.090 1.090 2.1
C1–H17 1.093 1.093 -1.4
C1–H18 1.087 1.087 -0.8
C4–H19 1.098 1.098 2.3
C4–H20 1.089 1.089 -0.5
C5–H21 1.081 1.081 -16.0
C6–H22 1.302 1.084 -316.2
C7–H23 1.086 1.086 -10.0
C8–H24 1.085 1.085 1.2
C10–H25 1.080 1.080 0.0
C11–H26 1.078 1.078 1.5
C14–H27 1.080 1.080 -0.1
C15–H28 1.083 1.083 -0.8

## C=C/C=C(\CCO)C(=O)C#CC

Energy above the relaxed shape: 872.0 kJ/mol

Positions:
C1 -2.998 0.526 1.559
C2 -1.895 1.032 0.863
C3 -0.934 0.149 0.253
C4 0.116 0.532 -0.381
C5 0.601 1.942 -0.710
C6 1.445 2.456 0.435
O7 2.668 1.818 0.646
C8 1.094 -0.420 -0.961
O9 2.060 -0.096 -1.436
C10 0.641 -1.842 -0.768
C11 0.270 -2.803 -0.883
C12 -0.023 -4.512 -0.714
H13 -3.705 1.336 1.986
H14 -3.103 -0.358 1.411
H15 -1.851 2.108 0.806
H16 -1.190 -0.908 0.230
H17 -0.378 2.766 -0.759
H18 1.121 2.004 -1.363
H19 1.118 2.696 1.370
H20 1.692 3.726 0.154
H21 2.802 1.349 -0.032
H22 -0.068 -4.732 -1.755
H23 0.856 -5.012 -0.335
H24 -0.778 -4.549 0.060

Forces:
C1 267.5 1261.6 -12.7
C2 -250.6 -44.2 166.2
C3 -295.5 -64.4 108.0
C4 343.9 210.4 -295.4
C5 -1359.5 81.3 1576.9
C6 236.6 486.2 -189.1
O7 -179.6 471.5 722.4
C8 -812.7 -372.6 464.8
O9 753.8 204.0 -384.7
C10 1036.8 2655.8 146.1
C11 -957.2 -3021.8 -120.1
C12 149.8 476.5 -4.9
H13 97.2 -209.4 -59.7
H14 -208.2 -1026.4 -55.8
H15 65.2 6.4 -4.8
H16 17.8 9.3 41.7
H17 274.7 -235.7 -19.0
H18 1003.8 95.8 -1436.0
H19 -202.1 -35.3 232.2
H20 -39.2 -302.4 8.1
H21 212.3 -553.1 -780.5
H22 -129.2 -91.5 -36.8
H23 44.0 45.9 16.0
H24 -69.5 -47.5 -82.4

Bond to hydrogen, length, relaxed length, force on H away from its neighbour:
C1–H13 1.157 1.080 -228.1
C1–H14 0.902 1.082 1038.8
C2–H15 1.078 1.083 9.3
C3–H16 1.088 1.085 -14.1
C5–H17 1.281 1.089 -361.0
C5–H18 0.837 1.091 1750.9
C6–H19 1.019 1.091 269.5
C6–H20 1.324 1.095 -299.1
O7–H21 0.835 0.964 978.2
C12–H22 1.065 1.088 60.3
C12–H23 1.080 1.089 20.2
C12–H24 1.082 1.088 -8.8